**Geometry of CCc1csc(N)n1, C5H8N2S, calculated (isolated molecules, Å, at the energy minimum)**

16
CCc1csc(N)n1 C5H8N2S
H 1.6760 1.9434 -0.7516
N -0.4477 -0.2795 0.8024
C 2.0908 1.1141 -0.1798
H -3.3813 -0.8041 1.8902
H 1.7653 -0.3545 -1.7346
S -2.4610 -0.4700 -0.7892
H 1.8302 1.2606 0.8664
H -0.7207 -0.4722 -2.5333
C 1.5345 -0.2169 -0.6784
H 3.1756 1.1398 -0.2738
H -1.9875 -0.4552 2.7597
H 2.0069 -1.0352 -0.1321
C -0.8742 -0.4180 -1.4697
C 0.0561 -0.3111 -0.4865
N -2.5213 -0.2841 1.9226
C -1.7417 -0.3571 0.7879

Rotational constants (GHz): 3.335, 1.229, 0.953